Calculated positions (bohr) and forces (hartree/bohr, ±0.00018), distorted molecules. Atoms in the order of the SMILES, hydrogens last

## COC(=O)CBS

Energy above the relaxed shape: 0.2499 hartree

atom  x (bohr)  y (bohr)  z (bohr)  Fx (hartree/bohr)  Fy (hartree/bohr)  Fz (hartree/bohr)
C1    2.995     -3.525    0.698     0.1103             0.0718             -0.0251
O2    0.645     -2.430    0.362     -0.0244            -0.1442            0.0703
C3    0.277     -0.414    -0.585    0.1388             0.1880             -0.1280
O4    2.378     1.025     -1.507    -0.1036            -0.0677            0.0516
C5    -2.168    0.464     -1.248    -0.1038            -0.0311            0.1077
B6    -3.455    2.784     0.892     0.3267             -0.0265            -0.1064
S7    -0.846    5.222     1.516     -0.2648            0.0736             0.1041
H8    4.198     -3.516    -1.252    -0.0360            -0.0026            0.0449
H9    4.165     -2.072    1.920     -0.0197            -0.0270            -0.0245
H10   3.259     -5.258    1.676     -0.0283            -0.0180            0.0028
H11   -2.297    1.327     -3.041    -0.0064            -0.0022            -0.0216
H12   -3.671    -1.388    -0.439    0.0377             0.0516             -0.0453
H13   -5.135    2.990     1.336     -0.2369            0.0297             0.0670
H14   0.980     4.587     0.789     0.2106             -0.0954            -0.0975

## O=C(O)CCCc1ccccc1

Energy above the relaxed shape: 0.0190 hartree

atom  x (bohr)  y (bohr)  z (bohr)  Fx (hartree/bohr)  Fy (hartree/bohr)  Fz (hartree/bohr)
O1    -0.627    -6.021    -2.095    0.0002             -0.0003            -0.0006
C2    -1.011    -5.254    0.012     -0.0001            0.0002             -0.0005
O3    -3.074    -5.929    1.351     0.0003             0.0003             0.0002
C4    0.668     -3.508    1.495     0.0024             0.0017             0.0034
C5    2.840     -2.439    -0.050    0.0389             0.0306             0.0385
C6    1.993     -0.590    -2.111    0.0029             0.0023             0.0032
C7    0.596     1.651     -1.054    -0.0004            0.0004             0.0001
C8    1.885     3.520     0.292     -0.0006            -0.0002            -0.0004
C9    0.597     5.548     1.351     0.0007             0.0001             0.0000
C10   -2.011    5.743     1.079     -0.0004            -0.0003            -0.0001
C11   -3.314    3.902     -0.264    -0.0001            0.0001             0.0000
C12   -2.016    1.872     -1.320    0.0007             0.0001             0.0002
H13   -4.019    -7.073    0.290     0.0001             0.0000             -0.0001
H14   -0.510    -2.014    2.287     0.0000             0.0001             0.0000
H15   1.371     -4.594    3.102     -0.0002            0.0001             -0.0003
H16   3.885     -3.985    -0.922    0.0027             0.0016             0.0023
H17   4.389     -1.278    1.491     -0.0468            -0.0357            -0.0465
H18   0.798     -1.582    -3.465    0.0001             -0.0009            0.0007
H19   3.661     0.058     -3.136    -0.0002            -0.0002            0.0000
H20   3.915     3.384     0.505     0.0001             -0.0001            0.0000
H21   1.629     6.978     2.384     -0.0002            0.0000             -0.0001
H22   -3.015    7.319     1.902     -0.0001            0.0002             0.0000
H23   -5.339    4.042     -0.493    0.0000             0.0000             0.0001
H24   -3.038    0.444     -2.369    -0.0002            -0.0002            -0.0001

## C=CO[C@@H](/C=C/OC)C(=O)OC

Energy above the relaxed shape: 0.2923 hartree

atom  x (bohr)  y (bohr)  z (bohr)  Fx (hartree/bohr)  Fy (hartree/bohr)  Fz (hartree/bohr)
C1    4.254     2.864     3.666     -0.0713            -0.0464            -0.1341
C2    4.919     2.241     0.994     0.0182             0.0430             0.1115
O3    3.367     1.667     -0.879    -0.0437            -0.0142            0.0232
C4    0.857     1.198     0.083     -0.0624            -0.0659            -0.0685
C5    -0.727    0.009     -2.455    -0.1198            0.2544             0.1139
C6    -2.859    1.791     -3.271    0.1148             -0.1129            0.0510
O7    -4.358    1.072     -5.120    0.0150             0.0043             -0.0172
C8    -3.093    -1.040    -6.435    -0.1067            0.0581             -0.1130
C9    0.505     -1.409    1.748     -0.0225            0.1475             0.0520
O10   1.931     -3.002    1.564     0.0556             -0.1054            -0.0205
O11   -0.952    -0.936    3.900     -0.0403            0.0559             -0.0389
C12   -1.641    -2.859    5.597     0.1720             -0.0815            -0.1657
H13   5.534     3.309     4.969     0.0575             0.0170             0.0430
H14   2.200     2.704     4.379     0.0383             0.0014             -0.0166
H15   6.879     2.476     0.310     -0.0133            -0.0033            0.0083
H16   -0.242    2.860     0.773     0.0188             -0.0130            0.0005
H17   0.049     -1.296    -3.292    0.0783             -0.1363            -0.0886
H18   -3.176    3.077     -1.756    -0.0232            0.0206             -0.0075
H19   -5.000    -1.254    -8.137    0.0601             0.0023             0.0386
H20   -3.627    -2.639    -5.465    0.0210             -0.0405            0.0266
H21   -1.456    -0.505    -7.741    -0.0165            -0.0139            0.0384
H22   -3.187    -3.093    6.438     -0.1213            0.0165             0.0877
H23   -1.884    -4.614    4.189     -0.0062            0.0229             0.0196
H24   0.282     -3.495    5.861     -0.0024            -0.0105            0.0564